A relaxed molecule, calculated positions (Å). Atoms in no particular order

{"atoms": ["H", "C", "H", "H", "F", "H", "H", "C", "H", "H", "O", "O", "N", "C", "H", "C", "C", "C", "C", "C", "H", "H", "C", "H", "O", "C", "H", "H", "H", "C"],
 "positions": [[2.7, 0.747, -1.864], [1.617, 0.652, -1.805], [1.372, -2.02, -3.807], [-1.329, -1.825, 2.816], [1.977, 0.747, 4.405], [0.638, -1.452, 4.3], [-0.611, 0.907, -3.17], [1.719, -1.473, -2.932], [2.804, -1.397, -2.981], [1.366, 0.191, -0.841], [-0.99, -0.798, -2.05], [-1.428, 1.185, -1.049], [1.151, -0.135, -2.936], [-1.463, -0.019, -1.084], [1.027, 2.521, 2.795], [0.915, 0.549, 3.605], [-0.247, -0.114, -3.12], [-1.266, 0.142, 1.962], [-2.425, -0.108, 1.045], [0.499, 1.58, 2.783], [-2.914, 0.819, 0.76], [-0.513, -0.679, -4.008], [0.279, -0.679, 3.638], [1.449, -2.041, -2.036], [-2.0, -0.805, -0.147], [-0.817, -0.872, 2.808], [-3.144, -0.782, 1.5], [-0.935, 2.15, 1.294], [1.17, 1.641, -1.838], [-0.599, 1.366, 1.957]]}

Bonds of each atom but hydrogen, with their lengths:
C2: H1 1.089, H10 1.098, N13 1.455, H29 1.086
F5: C16 1.344
C8: H3 1.089, H9 1.089, N13 1.454, H24 1.095
O11: C14 1.328, C17 1.471
O12: C14 1.205
N13: C2 1.455, C8 1.454, C17 1.410
C14: O11 1.328, O12 1.205, O25 1.336
C16: F5 1.344, C20 1.383, C23 1.383
C17: H7 1.085, O11 1.471, N13 1.410, H22 1.086
C18: C19 1.499, C26 1.395, C30 1.394
C19: C18 1.499, H21 1.086, O25 1.445, H27 1.085
C20: H15 1.079, C16 1.383, C30 1.391
C23: H6 1.079, C16 1.383, C26 1.388
O25: C14 1.336, C19 1.445
C26: H4 1.082, C18 1.395, C23 1.388
C30: C18 1.394, C20 1.391, H28 1.080

Double bond: O12=C14
Aromatic bonds: C16:C20, C16:C23, C18:C26, C18:C30, C20:C30, C23:C26

SMILES: CN(C)COC(=O)OCc1ccc(F)cc1

Atoms in the order of the SMILES: C2, N13, C8, C17, O11, C14, O12, O25, C19, C18, C30, C20, C16, F5, C23, C26